Reaction enthalpies from bond strengths (calculated, isolated molecules, 298.15 K, bond dissociation enthalpies in kcal/mol, from a machine-learned potential, ±0.6 kcal/mol)

CN(C)CC(=O)c1cccc(C=O)c1 + Br -> O=Cc1cccc(Br)c1 + CN(C)CC=O
Broken: C-C in CN(C)CC(=O)c1cccc(C=O)c1 96.2, Br-H in Br 87.2
Formed: C-Br in O=Cc1cccc(Br)c1 81.6, C-H in CN(C)CC=O 87.7
ΔH = 183.4 - 169.3 = 14.1 kcal/mol